Effects of one substituent (calculated, isolated molecules, 298.15 K, ±2 kJ/mol)

**Bond dissociation enthalpy**

substituent: molecule, product, bond dissociation enthalpy (kJ/mol)
isopropyl: CC(C)c1ccc2nc(F)[nH]c2c1, CC(C)c1[c]cc2nc(F)[nH]c2c1 + [H], 470.4
ethynyl: C#Cc1ccc2nc(F)[nH]c2c1, C#Cc1[c]cc2nc(F)[nH]c2c1 + [H], 478.7
hydroxymethyl: OCc1ccc2nc(F)[nH]c2c1, OCc1[c]cc2nc(F)[nH]c2c1 + [H], 473.4
cyano: N#Cc1ccc2nc(F)[nH]c2c1, N#Cc1[c]cc2nc(F)[nH]c2c1 + [H], 481.1
carbamoyl: NC(=O)c1ccc2nc(F)[nH]c2c1, NC(=O)c1[c]cc2nc(F)[nH]c2c1 + [H], 465.2
amino: Nc1ccc2nc(F)[nH]c2c1, Nc1[c]cc2nc(F)[nH]c2c1 + [H], 475.5
benzyl: Fc1nc2ccc(Cc3ccccc3)cc2[nH]1, Fc1nc2c[c]c(Cc3ccccc3)cc2[nH]1 + [H], 473.2
dimethylamino: CN(C)c1ccc2nc(F)[nH]c2c1, CN(C)c1[c]cc2nc(F)[nH]c2c1 + [H], 465.9

tert-butyl: CC(C)(C)COC(=O)CF, CC(C)(C)[CH]OC(=O)CF + [H], 415.4
hydroxy: O=C(CF)OCO, O=C(CF)O[CH]O + [H], 412.1
methylthio: CSCOC(=O)CF, CS[CH]OC(=O)CF + [H], 397.0
amino: NCOC(=O)CF, N[CH]OC(=O)CF + [H], 406.8
benzyl: O=C(CF)OCCc1ccccc1, O=C(CF)O[CH]Cc1ccccc1 + [H], 413.8
acetyl: CC(=O)COC(=O)CF, CC(=O)[CH]OC(=O)CF + [H], 380.7
aminomethyl: NCCOC(=O)CF, NC[CH]OC(=O)CF + [H], 414.4
hydroxymethyl: O=C(CF)OCCO, O=C(CF)O[CH]CO + [H], 417.5

**Proton affinity**

substituent: molecule, product, proton affinity (kJ/mol)
chloro: N#Cc1ccnc(Cl)n1, N#Cc1cc[nH+]c(Cl)n1, 825.5
cyclopropyl: N#Cc1ccnc(C2CC2)n1, N#Cc1cc[nH+]c(C2CC2)n1, 882.2
acetoxy: CC(=O)Oc1nccc(C#N)n1, CC(=O)Oc1nc(C#N)cc[nH+]1, 870.0
hydroxy: N#Cc1ccnc(O)n1, N#Cc1cc[nH+]c(O)n1, 851.5
acetyl: CC(=O)c1nccc(C#N)n1, CC(=O)c1nc(C#N)cc[nH+]1, 870.3
aminomethyl: N#Cc1ccnc(CN)n1, N#Cc1cc[nH+]c(CN)n1, 903.8
carboxy: N#Cc1ccnc(C(=O)O)n1, N#Cc1cc[nH+]c(C(=O)O)n1, 835.6
mercapto: N#Cc1ccnc(S)n1, N#Cc1cc[nH+]c(S)n1, 848.1